## Conformers of COC(=O)[C@@H]1C=CC=CC1=O, calculated (gas phase, atoms numbered as in the SMILES, hydrogens last, ±0.004 eV)

conformer: shape | relative energy (eV)
1: C1-O2-C3-O4 -1°; O2-C3-C5-C6 90° | 0.000
2: C1-O2-C3-O4 0°; O2-C3-C5-C6 -80° | 0.018
3: C1-O2-C3-O4 -180°; O2-C3-C5-C6 -146° | 0.302